Enthalpies of isomers (calculated, gas phase, 298.15 K)

C7H9FO3 (±0.009 eV)

isomer	ΔH relative to the lowest isomer listed (eV)
CC(=O)CCC(=O)/C=C(\O)F	0.000
CC(=O)CCC(=O)/C=C(/O)F	0.572

C7H11NO4 (±0.01 eV)

isomer	ΔH relative to the lowest isomer listed (eV)
O=C1NC(=O)[C@@H](CCO)[C@@H]1CO	0.000
O=C1NC(=O)[C@H](CCO)[C@@H]1CO	0.099

C10H19N (±0.009 eV)

isomer	ΔH relative to the lowest isomer listed (eV)
C1CC[C@@H]2CCNCC[C@H]2C1	0.000
C1CC[C@H]2CCNCC[C@H]2C1	0.115

C8H13NO3 (±0.02 eV)

isomer	ΔH relative to the lowest isomer listed (eV)
CC[C@@H]1CCN(C(=O)O)C(=O)C1	0.000
CC(=O)O[C@@H]1CCN(C)C(=O)C1	0.670
CC(=O)N1CC[C@@H](CO)CC1=O	0.880
CC(=O)[C@@H]1CCN(CO)C(=O)C1	1.065
CO[C@@H]1CCN(C(C)=O)C(=O)C1	1.239
CC(=O)ON1CC[C@@H](C)CC1=O	2.059

C11H13NO (±0.01 eV)

isomer	ΔH relative to the lowest isomer listed (eV)
C=C[C@@H](O/C=C\N)c1ccccc1	0.000
C=C[C@@H](O/C=C/N)c1ccccc1	0.147

C6H6O3 (±0.018 eV)

isomer	ΔH relative to the lowest isomer listed (eV)
2-acetoxyfuran, CC(=O)Oc1ccco1	0.000
C=CC(=C=O)CC(=O)O	0.285
COC(=O)C=C=CC=O	1.171
CC#CC(=O)C(=O)CO	1.694
CC#C[C@@H]1O[C@@H]1C(=O)O	1.792